Bond dissociation enthalpies (computed, gas phase, 298.15 K, ±0.02 eV):

COc1cc(N)c(C(C)C)n1C#N

| bond | radicals formed | bond dissociation enthalpy (eV) |
| --- | --- | --- |
| C-H | COc1[c]c(N)c(C(C)C)n1C#N + hydrogen atom, [H] | 5.240 |
| C-O | methoxy radical, C[O] + CC(C)c1c(N)c[c]n1C#N | 4.704 |
| C-N | COc1c[c]c(C(C)C)n1C#N + amino radical, [NH2] | 4.592 |
| C-H | [CH2]C(C)c1c(N)cc(OC)n1C#N + hydrogen atom, [H] | 4.413 |
| C-C | COc1cc(N)[c]n1C#N + isopropyl radical, C[CH]C | 4.348 |
| C-H | [CH2]Oc1cc(N)c(C(C)C)n1C#N + hydrogen atom, [H] | 4.297 |
| C-H | COc1cc(N)c([C](C)C)n1C#N + hydrogen atom, [H] | 3.648 |
| N-H | COc1cc([NH])c(C(C)C)n1C#N + hydrogen atom, [H] | 3.595 |
| C-N | COC1=CC(N)=C(C(C)C)[N]1 + [C]#N | 3.513 |
| C-C | C[CH]c1c(N)cc(OC)n1C#N + methyl radical, [CH3] | 3.114 |
| C-O | methyl radical, [CH3] + CC(C)c1c(N)cc([O])n1C#N | 1.835 |

O=C(O)n1ccc(=O)cc1

| bond | radicals formed | bond dissociation enthalpy (eV) |
| --- | --- | --- |
| C-H | O=C(O)n1c[c]c(=O)cc1 + hydrogen atom, [H] | 5.034 |
| C-H | O=C(O)n1[c]cc(=O)cc1 + hydrogen atom, [H] | 4.902 |
| O-H | [O]C(=O)n1ccc(=O)cc1 + hydrogen atom, [H] | 4.824 |
| C-O | O=[C]n1ccc(=O)cc1 + hydroxyl radical, [OH] | 4.778 |
| C-N | O=[C]O + O=C1C=C[N]C=C1 | 3.635 |

N#Cc1ccc(C2CCC2OC(F)(F)F)cc1

| bond | radicals formed | bond dissociation enthalpy (eV) |
| --- | --- | --- |
| C-C | [C]#N + FC(F)(F)OC1CCC1c1cc[c]cc1 | 5.813 |
| C-F | N#Cc1ccc(C2CCC2O[C](F)F)cc1 + fluorine atom, [F] | 5.567 |
| C-H | N#Cc1[c]cc(C2CCC2OC(F)(F)F)cc1 + hydrogen atom, [H] | 4.963 |
| C-H | N#Cc1c[c]c(C2CCC2OC(F)(F)F)cc1 + hydrogen atom, [H] | 4.936 |
| C-C | N#Cc1cc[c]cc1 + FC(F)(F)OC1[CH]CC1 | 4.593 |
| C-O | N#Cc1ccc(C2CCC2[O])cc1 + F[C](F)F | 4.455 |
| C-O | N#Cc1ccc(C2[CH]CC2)cc1 + [O]C(F)(F)F | 4.443 |
| C-H | N#Cc1ccc(C2C[CH]C2OC(F)(F)F)cc1 + hydrogen atom, [H] | 4.421 |
| C-H | N#Cc1ccc(C2[CH]CC2OC(F)(F)F)cc1 + hydrogen atom, [H] | 4.398 |
| C-H | N#Cc1ccc(C2CC[C]2OC(F)(F)F)cc1 + hydrogen atom, [H] | 4.328 |
| C-H | N#Cc1ccc([C]2CCC2OC(F)(F)F)cc1 + hydrogen atom, [H] | 3.806 |